A relaxed molecule, calculated positions (Å). Atoms in the order of the SMILES, hydrogens last

{"atoms": ["O", "C", "O", "N", "C", "F", "C", "Cl", "H", "H", "H", "H", "H"],
 "positions": [[-2.067, -0.766, -0.497], [-0.877, -0.711, -0.675], [-0.236, -1.383, -1.65], [-0.01, 0.033, 0.087], [1.392, 0.092, -0.142], [2.058, -0.75, 0.734], [-0.55, 0.787, 1.169], [-0.741, 2.526, 0.75], [-0.924, -1.871, -2.116], [1.623, -0.222, -1.152], [1.745, 1.102, 0.054], [0.12, 0.753, 2.02], [-1.533, 0.411, 1.417]]}

SMILES: O=C(O)N(CF)CCl